## Reaction energies (computed, gas phase, 298.15 K, ±2 kJ/mol)

| reaction | ΔH (kJ/mol) | ΔG (kJ/mol) |
| --- | --- | --- |
| CSCCCCCN + C (methane) -> CCCCN + CCSC | 11.6 | 2.6 |
| CSCCCCCN + ClCl (chlorine) -> NCCCCCSCCl + Cl (hydrogen chloride) | -116.3 | -110.6 |
| CSc1ccc(C)cc1 + O[N+](=O)[O-] (nitric acid) -> CSc1ccc(C)cc1[N+](=O)[O-] + O (water) | -111.1 | -104.1 |
| CSc1ccc(C)cc1 + O[N+](=O)[O-] (nitric acid) -> CSc1ccc(C)c([N+](=O)[O-])c1 + O (water) | -124.5 | -113.4 |
| COC(=S)C[N+](=O)[O-] + ClCl (chlorine) -> COC(=S)C(Cl)[N+](=O)[O-] + Cl (hydrogen chloride) | -89.1 | -85.8 |
| COC(=S)C[N+](=O)[O-] + C (methane) -> COC(C)=S + C[N+](=O)[O-] (nitromethane) | -7.4 | -19.2 |
| COCC#CCCl + C (methane) -> C#CCCl (chloromethylacetylene) + CCOC | 16.0 | 10.3 |
| COCC#CCCl + ClCl (chlorine) -> ClCC#CCOCCl + Cl (hydrogen chloride) | -134.7 | -130.6 |
| CSCCC=O + ClCl (chlorine) -> O=CCCSCCl + Cl (hydrogen chloride) | -116.6 | -109.9 |
| CSCCC=O + CN (methylamine) -> CN=CCCSC + O (water) | -19.2 | -14.4 |
| C1Cc2nsnc2CN1 + ClCl (chlorine) -> ClC1NCCc2nsnc21 + Cl (hydrogen chloride) | -122.8 | -121.5 |
| C1Cc2nsnc2CN1 + ClCl (chlorine) -> ClC1Cc2nsnc2CN1 + Cl (hydrogen chloride) | -147.0 | -144.9 |
| FC(F)c1nncs1 + ClCl (chlorine) -> FC(F)(Cl)c1nncs1 + Cl (hydrogen chloride) | -106.9 | -102.9 |
| FC(F)c1nncs1 + C (methane) -> Cc1nncs1 + FCF | 4.6 | -3.4 |
| Cn1ncc(N)n1 + ClCl (chlorine) -> Cn1nc(N)c(Cl)n1 + Cl (hydrogen chloride) | -113.4 | -111.1 |
| Cn1ncc(N)n1 + O[N+](=O)[O-] (nitric acid) -> Cn1nc(N)c([N+](=O)[O-])n1 + O (water) | -121.1 | -113.8 |